**Electron affinities of radicals (computed, isolated molecules, 298.15 K, ±0.6 kcal/mol)**

radical,anion,electron affinity (kcal/mol)
O=C([N]C(O)C(=O)O)c1ccccc1,O=C([N-]C(O)C(=O)O)c1ccccc1,92.9
O=C(O)[C](O)NC(=O)c1ccccc1,O=C(N[C-](O)C(=O)O)c1ccccc1,35.5
[O]C(=O)C(O)NC(=O)c1ccccc1,O=C(NC(O)C(=O)[O-])c1ccccc1,95.4
O=C([N]C(O)C(F)(F)F)c1ccccc1,O=C([N-]C(O)C(F)(F)F)c1ccccc1,88.3
[O]C(NC(=O)c1ccccc1)C(F)(F)F,O=C(NC([O-])C(F)(F)F)c1ccccc1,78.7
O=C([N]C(O)[N+](=O)[O-])c1ccccc1,O=C([N-]C(O)[N+](=O)[O-])c1ccccc1,96.1
O=C([N]C(O)c1ccccc1)c1ccccc1,O=C([N-]C(O)c1ccccc1)c1ccccc1,80.2
[O]C(NC(=O)c1ccccc1)c1ccccc1,O=C(NC([O-])c1ccccc1)c1ccccc1,70.0
O=C([N]C(S)C(=O)O)c1ccccc1,O=C([N-]C(S)C(=O)O)c1ccccc1,95.6
O=C(O)[C](S)NC(=O)c1ccccc1,O=C(N[C-](S)C(=O)O)c1ccccc1,50.1
O=C(NC([S])C(=O)O)c1ccccc1,O=C(NC([S-])C(=O)O)c1ccccc1,76.3
[O]C(=O)C(S)NC(=O)c1ccccc1,O=C(NC(S)C(=O)[O-])c1ccccc1,98.9
O=C([N]C(S)C1CC1)c1ccccc1,O=C([N-]C(S)C1CC1)c1ccccc1,76.2
O=C(NC([S])C1CC1)c1ccccc1,O=C(NC([S-])C1CC1)c1ccccc1,63.1
O=C([N]C(S)CO)c1ccccc1,O=C([N-]C(S)CO)c1ccccc1,81.2
O=C(NC([S])CO)c1ccccc1,O=C(NC([S-])CO)c1ccccc1,69.5
O=C([N]C(S)[N+](=O)[O-])c1ccccc1,O=C([N-]C(S)[N+](=O)[O-])c1ccccc1,90.1
O=C(NC([S])[N+](=O)[O-])c1ccccc1,O=C(NC([S-])[N+](=O)[O-])c1ccccc1,79.3
O=C([N]C(S)c1ccccc1)c1ccccc1,O=C([N-]C(S)c1ccccc1)c1ccccc1,78.5
O=C(NC([S])c1ccccc1)c1ccccc1,O=C(NC([S-])c1ccccc1)c1ccccc1,64.1
O=C([N]C([N+](=O)[O-])C(F)(F)F)c1ccccc1,O=C([N-]C([N+](=O)[O-])C(F)(F)F)c1ccccc1,96.1
O=C([N]CCO)c1ccccc1,O=C([N-]CCO)c1ccccc1,75.2
[O]CCNC(=O)c1ccccc1,O=C(NCC[O-])c1ccccc1,61.1